**Proton affinities, computed (isolated molecules, 298.15 K, from a machine-learned potential, ±2 kJ/mol)**

O=CC1CC(=O)N(C(F)(F)F)C1:

| ion formed | atom | proton affinity (kJ/mol) |
| --- | --- | --- |
| O=CC1CC(=[OH+])N(C(F)(F)F)C1 | O | 836 |
| O=C1CC(C=[OH+])CN1C(F)(F)F | O | 759 |

CC(=O)OCCCCN=[N+]=[N-]:

| ion formed | atom | proton affinity (kJ/mol) |
| --- | --- | --- |
| CC(=[OH+])OCCCCN=[N+]=[N-] | O | 886 |